Bonds broken and formed, calculated (isolated molecules, 298.15 K, bond dissociation enthalpies in kJ/mol, machine-learned potential, ±2 kJ/mol):

O=Cc1ccc(C(F)(F)F)nc1 + Br -> FC(F)(F)c1ccc(Br)cn1 + C=O; broken C-C in O=Cc1ccc(C(F)(F)F)nc1 410.4, Br-H in Br 364.7; formed C-Br in FC(F)(F)c1ccc(Br)cn1 342.0, C-H in C=O 368.5; ΔH 775.1 - 710.5 = 64.6 kJ/mol